Computed conformers (isolated molecules, atoms numbered as in the SMILES, hydrogens last, machine-learned potential, ±0.1 kcal/mol):

**C=C(C)[C@@H]1CC[C@@H](C(C)(C)C)CC1**

conformer	shape	ΔE (kcal/mol)
1	C1-C2-C4-C5 -118°; C6-C7-C8-C9 -176°; C2 on C4 equatorial; C8 on C7 equatorial	0.00
2	C1-C2-C4-C5 -127°; C6-C7-C8-C9 175°	5.76
3	C1-C2-C4-C5 23°; C6-C7-C8-C9 -48°	6.16
4	C1-C2-C4-C5 3°; C6-C7-C8-C9 56°	6.80

**C=C(C)[C@@H]1CC[C@H](C(N)=O)CC1**

conformer	shape	ΔE (kcal/mol)
1	C1-C2-C4-C5 -114°; C6-C7-C8-N9 -66°; C7-C8-N9-H24 -11°; C2 on C4 equatorial; C8 on C7 axial	0.00
2	C1-C2-C4-C5 -128°; C6-C7-C8-N9 138°; C7-C8-N9-H24 5°	0.99
3	C1-C2-C4-C5 -109°; C6-C7-C8-N9 98°; C7-C8-N9-H24 -174°	1.00
4	C1-C2-C4-C5 -110°; C6-C7-C8-N9 154°; C7-C8-N9-H24 3°	1.35
5	C1-C2-C4-C5 8°; C6-C7-C8-N9 -100°; C7-C8-N9-H24 -180°	2.16